Calculated conformers (isolated molecules, atoms numbered as in the SMILES, hydrogens last, machine-learned potential, ±0.4 kJ/mol)

O=C(O)C[C@H]1CC[C@@H](c2cccs2)C1

| conformer | shape | energy above the lowest (kJ/mol) |
| --- | --- | --- |
| 1 | O1-C2-O3-H15 1°; O1-C2-C4-C5 11°; C2-C4-C5-C6 68°; C7-C8-C9-C10 -114° | 0.0 |
| 2 | O1-C2-O3-H15 0°; O1-C2-C4-C5 -12°; C2-C4-C5-C6 175°; C7-C8-C9-C10 -125° | 0.7 |
| 3 | O1-C2-O3-H15 1°; O1-C2-C4-C5 11°; C2-C4-C5-C6 70°; C7-C8-C9-C10 -124° | 0.8 |
| 4 | O1-C2-O3-H15 -1°; O1-C2-C4-C5 -12°; C2-C4-C5-C6 173°; C7-C8-C9-C10 115° | 1.2 |
| 5 | O1-C2-O3-H15 0°; O1-C2-C4-C5 2°; C2-C4-C5-C6 -58°; C7-C8-C9-C10 56° | 2.8 |

O=C(O)C[C@H]1CC[C@H](c2ccncc2)C1

| conformer | shape | energy above the lowest (kJ/mol) |
| --- | --- | --- |
| 1 | O1-C2-O3-H16 -1°; O1-C2-C4-C5 -12°; C2-C4-C5-C6 174°; C7-C8-C9-C10 -78° | 0.0 |
| 2 | O1-C2-O3-H16 1°; O1-C2-C4-C5 13°; C2-C4-C5-C6 69°; C7-C8-C9-C10 -66° | 0.6 |
| 3 | O1-C2-O3-H16 0°; O1-C2-C4-C5 114°; C2-C4-C5-C6 -177°; C7-C8-C9-C10 -69° | 2.9 |
| 4 | O1-C2-O3-H16 0°; O1-C2-C4-C5 -109°; C2-C4-C5-C6 60°; C7-C8-C9-C10 -67° | 3.1 |
| 5 | O1-C2-O3-H16 0°; O1-C2-C4-C5 -5°; C2-C4-C5-C6 -64°; C7-C8-C9-C10 -175° | 3.2 |

O=C[C@H]1CC[C@@H](C(=O)O)C1

| conformer | shape | energy above the lowest (kJ/mol) |
| --- | --- | --- |
| 1 | O1-C2-C3-C4 8°; C5-C6-C7-O8 108°; C6-C7-O9-H18 177° | 0.0 |
| 2 | O1-C2-C3-C4 -127°; C5-C6-C7-O8 9°; C6-C7-O9-H18 -175° | 0.1 |
| 3 | O1-C2-C3-C4 116°; C5-C6-C7-O8 97°; C6-C7-O9-H18 178° | 0.5 |
| 4 | O1-C2-C3-C4 -118°; C5-C6-C7-O8 6°; C6-C7-O9-H18 -178° | 2.9 |
| 5 | O1-C2-C3-C4 2°; C5-C6-C7-O8 -29°; C6-C7-O9-H18 180° | 5.5 |

O=C[C@H]1CC[C@H](C=O)C1

| conformer | shape | energy above the lowest (kJ/mol) |
| --- | --- | --- |
| 1 | O1-C2-C3-C4 -109°; C5-C6-C7-O8 -108° | 0.0 |
| 2 | O1-C2-C3-C4 2°; C5-C6-C7-O8 -112° | 0.9 |
| 3 | O1-C2-C3-C4 3°; C5-C6-C7-O8 -112° | 1.2 |
| 4 | O1-C2-C3-C4 -114°; C5-C6-C7-O8 -5° | 4.8 |